Computed vibrations (gas phase, harmonic)

**CS(=O)(=O)CC(=O)CCl, C4H7ClO3S**

Frequencies (harmonic, cm-1): 44, 58, 103, 142, 170, 195, 265, 279, 353, 402, 454, 495, 501, 633, 710, 753, 808, 834, 914, 956, 984, 996, 1091, 1170, 1190, 1224, 1272, 1310, 1359, 1383, 1448, 1459, 1465, 1475, 1773, 3064, 3087, 3098, 3160, 3171, 3183, 3184
Zero-point energy: 302.8 kJ/mol
Entropy at 298.15 K (vibrations below 60 cm^-1 counted as 60): 421.4 J/(mol K)
Rotational constants (GHz): 2.210, 0.696, 0.616

**CS(=O)(=O)CC(=O)c1ccncc1, C8H9NO3S**

Frequencies (harmonic, cm-1): 36, 38, 70, 130, 158, 176, 205, 264, 269, 347, 379, 389, 414, 462, 487, 506, 594, 665, 674, 723, 748, 774, 799, 860, 889, 921, 979, 985, 990, 1008, 1009, 1043, 1089, 1110, 1148, 1189, 1238, 1244, 1257, 1314, 1359, 1360, 1383, 1439, 1450, 1458, 1463, 1528, 1606, 1640, 1735, 3066, 3088, 3157, 3172, 3182, 3184, 3186, 3216, 3218
Zero-point energy: 433.5 kJ/mol
Entropy at 298.15 K (vibrations below 60 cm^-1 counted as 60): 457.9 J/(mol K)
Rotational constants (GHz): 1.644, 0.423, 0.368

**C[S@@](=O)C(=O)Cc1ccc(F)cc1, C9H9FO2S**

Frequencies (harmonic, cm-1): 24, 52, 68, 84, 152, 187, 203, 231, 298, 320, 356, 383, 415, 422, 427, 451, 521, 580, 644, 681, 684, 732, 785, 834, 852, 862, 929, 955, 962, 980, 983, 1036, 1043, 1110, 1122, 1180, 1210, 1226, 1268, 1301, 1322, 1326, 1343, 1452, 1457, 1467, 1474, 1551, 1643, 1656, 1784, 3048, 3077, 3144, 3159, 3165, 3186, 3201, 3218, 3218
Zero-point energy: 427.3 kJ/mol
Entropy at 298.15 K (vibrations below 60 cm^-1 counted as 60): 468.5 J/(mol K)
Rotational constants (GHz): 1.349, 0.415, 0.378